**Reaction thermochemistry (computed, isolated molecules, 298.15 K, machine-learned potential, ±3 kJ/mol)**

| reaction | type | ΔH (kJ/mol) | Gibbs energy of reaction (kJ/mol) |
| --- | --- | --- | --- |
| CC(=O)Nc1ccccn1 (2-acetamidopyridine) + ClCl (chlorine) ⇌ CC(=O)Nc1ncccc1Cl + Cl (hydrogen chloride) | chlorination of the aromatic ring | -105 | -100 |